**Geometry, calculated (gas phase, Å, at the energy minimum)**

Sc1cscc1C1CC1, C7H8S2

17
Sc1cscc1C1CC1
C -0.5874 0.7046 0.4902
H -2.6020 0.9803 1.3691
H 1.0515 1.7978 -1.4580
H 3.4341 -1.3627 -0.8410
C -2.0324 0.3644 0.6910
S 1.6892 -2.5920 0.3505
C 0.3062 -1.6564 0.7245
H -2.3104 -0.6783 0.6799
H -1.8580 1.9978 -0.8117
C -1.5886 0.9722 -0.6102
S 2.2290 1.4224 -0.9438
C 0.4236 -0.3590 0.3110
H -1.5520 0.3227 -1.4719
H -0.2238 1.5846 1.0046
C 2.4605 -1.2592 -0.3931
H -0.5208 -2.1013 1.2516
C 1.6814 -0.1379 -0.3426

Rotational constants (GHz): 1.473, 1.092, 0.655

c1ccc(Cc2ccsc2)cc1, C11H10S

22
c1ccc(Cc2ccsc2)cc1
C 1.2649 2.1893 -1.6985
H 0.1611 -1.6252 -1.5652
C 0.6504 3.0679 -0.8158
H 2.0365 2.5436 -2.3674
S -1.1523 -2.9820 2.5965
H 1.3728 0.1671 -2.4108
C 0.4403 -2.3624 2.5021
C -0.7070 1.2596 0.0202
H -0.8183 3.2750 0.7376
C -0.5081 -1.0842 -0.8933
H -1.5128 -1.1757 -1.3105
H -1.4648 0.8947 0.7018
C -0.3388 2.5982 0.0442
C -1.5369 -2.3759 1.0415
C -0.0982 0.3694 -0.8663
H 1.5954 -1.2418 1.0649
C -0.4824 -1.7238 0.4655
C 0.8907 0.8484 -1.7212
H 0.9406 4.1084 -0.7928
H -2.5188 -2.5313 0.6257
H 1.1255 -2.5020 3.3208
C 0.6601 -1.7172 1.3209

Rotational constants (GHz): 2.315, 0.408, 0.396

c1ccc(Cc2cscc2-c2ccccc2)cc1, C17H14S

32
c1ccc(Cc2cscc2-c2ccccc2)cc1
C 0.8834 -1.5242 1.5871
C -1.3282 1.1964 0.9233
H 1.5383 1.7054 0.7341
C 1.6146 -2.9852 -0.1845
C -2.5344 1.3860 1.5395
H 0.3941 -1.3819 2.5427
C 2.0929 -1.8842 -0.8844
H 2.5552 -2.0162 -1.8528
C -1.6742 -0.2090 -1.1109
H -0.0609 1.5562 4.0174
C -0.6635 1.4870 3.1264
C -1.1642 0.9500 -0.5250
C -0.7872 0.4540 -3.2515
H -3.5064 1.4104 1.0754
C -0.4676 1.8609 -1.3220
C 1.3610 -0.4130 0.8914
H 2.3220 0.2497 -0.9055
H -0.0817 2.7686 -0.8764
H 1.8231 1.0908 2.3521
H 0.2548 2.3316 -3.2846
H 1.7065 -3.9776 -0.6027
C 1.1930 0.9756 1.4681
C -1.4868 -0.4557 -2.4662
H -2.1962 -0.9262 -0.4919
C 1.0107 -2.8014 1.0561
H -1.8791 -1.3617 -2.9062
S -2.3658 1.6441 3.2218
H 0.6344 -3.6520 1.6071
H -0.6391 0.2608 -4.3045
C -0.2809 1.6155 -2.6770
C -0.2341 1.2519 1.8508
C 1.9664 -0.6068 -0.3473

Rotational constants (GHz): 0.522, 0.359, 0.259

c1scc(C2CC2)c1C1CC1, C10H12S

23
c1scc(C2CC2)c1C1CC1
H -1.8426 -2.0665 1.5656
S 1.1724 2.9362 0.6964
H 0.2410 -1.9616 -2.4783
H -1.0916 2.6407 1.5511
C -1.4996 -1.0625 1.7633
C 1.7907 1.5759 -0.1390
C 0.8986 0.5413 -0.1704
H 0.2346 -0.1552 -2.7439
H 2.7868 1.5971 -0.5483
H -2.3854 0.8742 2.3742
H -3.5139 -0.1842 1.4171
H 0.9992 -1.6228 -0.1491
C 2.1332 -0.9353 -1.9074
C -1.4507 -0.0901 0.6094
H -0.7204 -0.9754 2.5058
C 0.6665 -1.0013 -2.2305
C -0.3048 2.1329 1.0190
C 1.1244 -0.7747 -0.8101
C -2.4951 0.0601 1.6741
C -0.3256 0.8664 0.5061
H 2.7018 -1.8518 -1.9379
H 2.6699 -0.0557 -2.2283
H -1.7897 -0.4878 -0.3386

Rotational constants (GHz): 1.068, 0.955, 0.543